Vibrations of FC(F)(F)c1cccc(-c2ccccc2)n1, C12H8F3N, computed (gas phase, harmonic)

Harmonic vibrations (cm^-1): 26, 38, 84, 98, 130, 196, 247, 288, 327, 346, 382, 410, 431, 469, 503, 548, 594, 622, 631, 671, 684, 705, 744, 758, 778, 838, 844, 860, 929, 943, 993, 1008, 1010, 1012, 1018, 1045, 1079, 1102, 1112, 1145, 1174, 1179, 1203, 1205, 1220, 1281, 1309, 1326, 1357, 1377, 1451, 1488, 1501, 1539, 1620, 1635, 1644, 1653, 3182, 3189, 3197, 3199, 3208, 3216, 3217, 3235
Zero-point energy: 4.740 eV
Entropy at 298.15 K (vibrations below 60 cm^-1 counted as 60): 466.3 J/(mol K)
Rotational constants (GHz): 1.146, 0.293, 0.246